**Conformers (calculated, isolated molecules, atoms numbered as in the SMILES, hydrogens last, machine-learned potential, ±0.4 kJ/mol)**

CC(=O)CSCBr

conformer: shape, ΔE (kJ/mol)
1: C1-C2-C4-S5 87°; C2-C4-S5-C6 70°; C4-S5-C6-Br7 71°, 0.00
2: C1-C2-C4-S5 -171°; C2-C4-S5-C6 -65°; C4-S5-C6-Br7 -63°, 3.75
3: C1-C2-C4-S5 70°; C2-C4-S5-C6 57°; C4-S5-C6-Br7 -91°, 6.55
4: C1-C2-C4-S5 -62°; C2-C4-S5-C6 90°; C4-S5-C6-Br7 63°, 9.79
5: C1-C2-C4-S5 85°; C2-C4-S5-C6 68°; C4-S5-C6-Br7 179°, 11.08

C#CNCc1nc(S(=O)(=O)CCl)n[nH]1

1: C2-N3-C4-C5 67°; N3-C4-C5-N6 132°; N6-C7-S8-O9 -167°; C7-S8-C11-Cl12 -61°, 0.00
2: C2-N3-C4-C5 75°; N3-C4-C5-N6 -168°; N6-C7-S8-O9 166°; C7-S8-C11-Cl12 63°, 2.50
3: C2-N3-C4-C5 73°; N3-C4-C5-N6 -164°; N6-C7-S8-O9 167°; C7-S8-C11-Cl12 62°, 2.55
4: C2-N3-C4-C5 66°; N3-C4-C5-N6 135°; N6-C7-S8-O9 108°; C7-S8-C11-Cl12 65°, 2.73
5: C2-N3-C4-C5 -73°; N3-C4-C5-N6 164°; N6-C7-S8-O9 162°; C7-S8-C11-Cl12 62°, 3.00

O=S(=O)(c1cnc2ccccc2n1)[C@@H]1CC[C@@H]2CC[C@H]2C1

1: O1-S2-C4-C5 19°; O1-S2-C14-C15 47°; S2 on C14 axial; C18 on C17 equatorial; C19 on C20 equatorial, 0.00
2: O1-S2-C4-C5 112°; O1-S2-C14-C15 -54°; S2 on C14 axial; C18 on C17 equatorial; C19 on C20 equatorial, 0.86
3: O1-S2-C4-C5 107°; O1-S2-C14-C15 -53°; S2 on C14 axial; C18 on C17 equatorial; C19 on C20 equatorial, 0.97

O=S(=O)(c1cnc2ccccc2n1)[C@@H]1CC[C@H]2CC[C@@H]2C1

1: O1-S2-C4-C5 -109°; O1-S2-C14-C15 -176°; S2 on C14 equatorial; C18 on C17 equatorial; C19 on C20 equatorial, 0.00
2: O1-S2-C4-C5 -24°; O1-S2-C14-C15 75°; S2 on C14 equatorial; C18 on C17 equatorial; C19 on C20 equatorial, 0.26
3: O1-S2-C4-C5 125°; O1-S2-C14-C15 170°; S2 on C14 equatorial; C18 on C17 equatorial; C19 on C20 equatorial, 4.63
4: O1-S2-C4-C5 -124°; O1-S2-C14-C15 -37°; S2 on C14 equatorial; C18 on C17 equatorial; C19 on C20 equatorial, 4.77

O=S(=O)(c1cnc2ccccc2n1)[C@@H]1CC[C@H]2CC[C@H]2C1

1: O1-S2-C4-C5 -103°; O1-S2-C14-C15 -178°, 0.00
2: O1-S2-C4-C5 -27°; O1-S2-C14-C15 72°, 0.02
3: O1-S2-C4-C5 -142°; O1-S2-C14-C15 73°, 6.68
4: O1-S2-C4-C5 104°; O1-S2-C14-C15 -57°, 9.04
5: O1-S2-C4-C5 26°; O1-S2-C14-C15 56°, 9.14

c1nc(OC[C@@H]2CC[C@@H]3CCCCCC[C@@]34CCCC[C@@H]24)no1

1: N2-C3-O4-C5 -179°; C3-O4-C5-C6 -179°; O4-C5-C6-C7 -74°; C5 on C6 axial; C10 on C9 equatorial; C15 on C16 axial; C17 on C16 equatorial; C20 on C21 axial; C15 on C16 equatorial; C9 on C16 axial; C6 on C21 equatorial, 0.00
2: N2-C3-O4-C5 179°; C3-O4-C5-C6 -179°; O4-C5-C6-C7 177°; C5 on C6 axial; C10 on C9 equatorial; C15 on C16 axial; C17 on C16 equatorial; C20 on C21 axial; C15 on C16 equatorial; C9 on C16 axial; C6 on C21 equatorial, 0.83
3: N2-C3-O4-C5 -179°; C3-O4-C5-C6 -179°; O4-C5-C6-C7 -178°, 1.72
4: N2-C3-O4-C5 -179°; C3-O4-C5-C6 80°; O4-C5-C6-C7 179°, 1.90
5: N2-C3-O4-C5 -7°; C3-O4-C5-C6 -77°; O4-C5-C6-C7 -51°, 4.91